**Computed isomers (gas phase, 298.15 K)**

**C10H15NO3 (±0.2 kcal/mol)**

isomer                               relative enthalpy (kcal/mol)
C=C[C@H](C[C@H](C=C)C(N)=O)OC(C)=O   0.0
C=C[C@@H](C[C@H](C=C)C(N)=O)OC(C)=O  0.1

**C9H16O4S (±0.6 kcal/mol)**

isomer                                  relative enthalpy (kcal/mol)
CC(=O)O[C@@H]1CCC[C@H](S(C)(=O)=O)C1    0.0
CC(=O)O[C@@H]1CCCC[C@@H]1S(C)(=O)=O     0.6
COC(=O)[C@@H]1CCC[C@@H](S(C)(=O)=O)C1   4.8
COC(=O)[C@@H]1CCCC[C@H]1S(C)(=O)=O      5.6
CC(C)(C)[C@@H]1C(=O)OC[C@H]1S(C)(=O)=O  7.6

**C5H7NOS (±0.4 kcal/mol)**

isomer               relative enthalpy (kcal/mol)
CC(=O)SCCC#N         0.0
CCSC(=O)CC#N         4.3
CC(=O)C[C@@H](S)C#N  7.9
CC(=S)OCCC#N         13.8
CCOC(=S)CC#N         15.8
CS[C@@H](C#N)CC=O    16.8
CSC[C@@H](C#N)C=O    18.3
CCC(=S)OCC#N         19.7

**C15H14N6 (±0.9 kcal/mol)**

isomer                              relative enthalpy (kcal/mol)
c1cnnc(Cc2c3c(cc4ncnnc24)NCCC3)c1   0.0
C(=C\n1cnnn1)/N1CCc2cc3cccnc3cc2C1  5.6

**C9H8F2O2S (±0.2 kcal/mol)**

isomer                    relative enthalpy (kcal/mol)
O=C(/C=C/C(F)F)OCc1cccs1  0.0
O=C(/C=C\C(F)F)OCc1cccs1  1.3

**C12H16SSi (±0.6 kcal/mol)**

isomer                              relative enthalpy (kcal/mol)
CSC#Cc1ccccc1[Si](C)(C)C            0.0
C=C[C@@H](S/C=C/[SiH3])c1ccc(C)cc1  19.7
C=C[C@@H](Cc1ccccc1)S/C=C/[SiH3]    20.9
C=C[C@@H]([SiH3])S/C=C/Cc1ccccc1    22.6

**C17H29ClN4 (±0.3 kcal/mol)**

isomer                                                         relative enthalpy (kcal/mol)
Cl[C@@H]1C[C@@H]2CCN(/C=C\N3CCC[C@H]4CCCCN[C@@H]43)[C@@H]2N1   0.0
Cl[C@@H]1C[C@@H]2CCN(/C=C/N3CCC[C@@H]4CCCCN[C@@H]43)[C@@H]2N1  3.1
Cl[C@@H]1C[C@@H]2CCN(/C=C/N3CCC[C@H]4CCCCN[C@@H]43)[C@@H]2N1   4.3
Cl[C@@H]1C[C@@H]2CCN(/C=C\N3CCC[C@@H]4CCCCN[C@@H]43)[C@@H]2N1  6.7

**C11H6F3N3O2S (±0.9 kcal/mol)**

isomer                                relative enthalpy (kcal/mol)
C=Cc1cnc(C(=O)c2ncsc2OC(F)(F)F)cn1    0.0
O=C(/C(=N/O)c1cccnc1)c1csnc1C(F)(F)F  16.4